Heats of reaction, computed (gas phase, 298.15 K, machine-learned potential, ±3 kJ/mol):

reaction,type,heat of reaction (kJ/mol)
CC(C)c1ccncc1N + ClCl (chlorine) ⇌ CC(CCl)c1ccncc1N + Cl (hydrogen chloride),chlorination of a saturated carbon,-121.2
CC(C)c1ccncc1N + O[N+](=O)[O-] (nitric acid) ⇌ CC(C)c1ccnc([N+](=O)[O-])c1N + O (water),nitration of the aromatic ring with nitric acid,-128.9
CC(=O)NCOC(=O)CC(C)C + C (methane) ⇌ CCC (propane) + CCC(=O)OCNC(C)=O,exchange of groups with methane,18.6
CC(=O)NCOC(=O)CC(C)C + O (water) ⇌ CC(=O)NCO + CC(C)CC(=O)O,hydrolysis of the C(=O)-O bond,11.4
C=C(C)C(CCF)N=O + [H][H] (hydrogen) ⇌ CC(C)C(CCF)N=O,hydrogenation of the C=C bond,-118.8
C=C(C)C(CCF)N=O + C (methane) ⇌ C=CC(CCF)N=O + CC (ethane),exchange of groups with methane,24.7
N#Cn1nccn1 + O (water) ⇌ NC(=O)n1nccn1,addition of water to the C≡N bond,-160.1
N#Cn1nccn1 + ClCl (chlorine) ⇌ N#Cn1ncc(Cl)n1 + Cl (hydrogen chloride),chlorination of the aromatic ring,-103.0